Reaction energies (calculated, gas phase, 298.15 K, machine-learned potential, ±0.02 eV)

reaction	type	reaction enthalpy (eV)
CN(C)COCS + ClCl -> CN(C)COC(S)Cl + Cl	chlorination of a saturated carbon	-1.296
CN(C)COCS + ClCl -> CN(C)C(Cl)OCS + Cl	chlorination of a saturated carbon	-1.595
COC=CC[SiH3] + C -> CC=COC + C[SiH3]	exchange of groups with methane	0.019
COC=CC[SiH3] + Br -> COCC(Br)C[SiH3]	addition of hydrogen bromide to the C=C bond	-0.629
CS(=O)C1COOC1 + ClCl -> O=S(CCl)C1COOC1 + Cl	chlorination of a saturated carbon	-1.049
CS(=O)C1COOC1 + ClCl -> CS(=O)C1COOC1Cl + Cl	chlorination of a saturated carbon	-1.349
NCCC=CC(=O)OO + ClCl -> NCC(Cl)C=CC(=O)OO + Cl	chlorination of a saturated carbon	-1.265
NCCC=CC(=O)OO + [H][H] -> NCCC=CC(=O)O + O	reduction of the hydroperoxide with hydrogen	-3.380
FC1CCCC1Br -> FC1C=CCC1 + Br	loss of hydrogen bromide	0.706
FC1CCCC1Br + N -> NC1CCCC1F + Br	exchange of bromine for amino	0.207
COCC(N)CS + ClCl -> NC(CS)COCCl + Cl	chlorination of a saturated carbon	-1.392
COCC(N)CS + C -> CC(N)CS + COC	exchange of groups with methane	0.238